**Vibrations, computed (gas phase, harmonic)**

**C=CCC[C@@H](Br)P(C)C, C7H14BrP**

Vibrational wavenumbers, cm⁻¹: 30, 52, 75, 121, 154, 170, 177, 196, 210, 245, 266, 318, 354, 394, 434, 598, 644, 687, 733, 738, 825, 847, 880, 885, 919, 942, 966, 975, 1017, 1033, 1094, 1114, 1174, 1209, 1255, 1311, 1316, 1326, 1332, 1360, 1371, 1458, 1463, 1468, 1474, 1480, 1488, 1499, 1694, 3033, 3035, 3036, 3045, 3082, 3094, 3100, 3125, 3126, 3128, 3129, 3135, 3145, 3236
Zero-point energy: 509.7 kJ/mol
Entropy at 298.15 K (vibrations below 60 cm^-1 counted as 60): 468.0 J/(mol K)
Rotational constants (GHz): 1.107, 0.644, 0.511

**C=CCC[C@@H](Br)[N+](=O)[O-], C5H8BrNO2**

Vibrational wavenumbers, cm⁻¹: 37, 47, 74, 119, 164, 183, 246, 320, 369, 430, 488, 632, 657, 695, 799, 854, 894, 915, 952, 979, 1019, 1035, 1103, 1140, 1209, 1241, 1272, 1320, 1335, 1360, 1383, 1395, 1462, 1478, 1499, 1623, 1695, 3044, 3066, 3091, 3126, 3140, 3148, 3175, 3239
Zero-point energy: 343.6 kJ/mol
Entropy at 298.15 K (vibrations below 60 cm^-1 counted as 60): 423.7 J/(mol K)
Rotational constants (GHz): 1.718, 0.686, 0.598